Calculated positions (Å), relaxed molecules. Atoms in the order of the SMILES, hydrogens last

## C=CO[C@H](/C=C\SC)CC

24
C=CO[C@H](/C=C\SC)CC
C 0.981 0.288 2.314
C 1.384 -0.912 1.890
O 1.185 -1.483 0.677
C 0.445 -0.723 -0.281
C -1.011 -0.757 0.055
C -1.841 0.289 -0.005
S -1.367 1.892 -0.524
C -2.581 2.859 0.391
C 0.731 -1.340 -1.640
C 2.197 -1.235 -2.033
H 0.400 0.972 1.716
H 1.253 0.585 3.315
H 1.955 -1.576 2.522
H 0.810 0.311 -0.271
H -1.410 -1.723 0.341
H -2.892 0.171 0.232
H -3.589 2.534 0.142
H -2.415 2.779 1.462
H -2.457 3.894 0.084
H 0.413 -2.384 -1.617
H 0.102 -0.828 -2.371
H 2.828 -1.751 -1.313
H 2.512 -0.192 -2.072
H 2.367 -1.673 -3.015

Bonds of each atom but hydrogen, with their lengths:
C1: C2 1.335, H11 1.078, H12 1.079
C2: C1 1.335, O3 1.355, H13 1.080
O3: C2 1.355, C4 1.429
C4: O3 1.429, C5 1.495, C9 1.520, H14 1.097
C5: C4 1.495, C6 1.337, H15 1.084
C6: C5 1.337, S7 1.750, H16 1.084
S7: C6 1.750, C8 1.802
C8: S7 1.802, H17 1.088, H18 1.087, H19 1.087
C9: C4 1.520, C10 1.521, H20 1.092, H21 1.092
C10: C9 1.521, H22 1.088, H23 1.090, H24 1.089

C4 [C@H]: H14, C5, C9 anticlockwise seen from O3
C5=C6 Z: C4 and S7 on the same side

## CC(=O)/C=C/C=C/C=C/S

20
CC(=O)/C=C/C=C/C=C/S
C -2.657 -2.369 -1.361
C -3.140 -1.337 -0.371
O -4.311 -1.286 -0.040
C -2.176 -0.380 0.199
C -0.861 -0.355 -0.093
C 0.069 0.588 0.476
C 1.384 0.598 0.171
C 2.331 1.529 0.730
C 3.635 1.516 0.406
S 4.884 2.575 1.000
H -1.893 -3.004 -0.913
H -2.218 -1.888 -2.234
H -3.502 -2.978 -1.665
H -2.601 0.333 0.897
H -0.455 -1.077 -0.793
H -0.324 1.314 1.180
H 1.765 -0.134 -0.533
H 1.957 2.262 1.437
H 4.013 0.787 -0.301
H 4.101 3.303 1.804

Bonds of each atom but hydrogen, with their lengths:
C1: C2 1.509, H11 1.090, H12 1.089, H13 1.085
C2: C1 1.509, O3 1.218, C4 1.473
O3: C2 1.218
C4: C2 1.473, C5 1.347, H14 1.085
C5: C4 1.347, C6 1.441, H15 1.084
C6: C5 1.441, C7 1.350, H16 1.085
C7: C6 1.350, C8 1.441, H17 1.085
C8: C7 1.441, C9 1.344, H18 1.085
C9: C8 1.344, S10 1.742, H19 1.084
S10: C9 1.742, H20 1.338

C4=C5 E: C2 and C6 on opposite sides
C6=C7 E: C5 and C8 on opposite sides
C8=C9 E: C7 and S10 on opposite sides

## O=C(C[N+](=O)[O-])/N=C/C1CC1

19
O=C(C[N+](=O)[O-])/N=C/C1CC1
O -0.982 -2.163 1.725
C -0.106 -1.587 1.129
C 1.347 -1.976 1.336
N 2.255 -0.831 1.055
O 2.095 0.163 1.748
O 3.083 -0.956 0.169
N -0.296 -0.628 0.132
C -1.156 0.287 0.373
C -1.456 1.337 -0.598
C -0.280 1.941 -1.354
C -1.228 1.051 -2.066
H 1.620 -2.781 0.660
H 1.497 -2.262 2.372
H -1.669 0.320 1.336
H -2.261 2.003 -0.331
H 0.688 1.537 -1.094
H -0.323 3.002 -1.539
H -1.932 1.493 -2.755
H -0.895 0.051 -2.297

Bonds of each atom but hydrogen, with their lengths:
O1: C2 1.206
C2: O1 1.206, C3 1.518, N7 1.396
C3: C2 1.518, N4 1.488, H12 1.086, H13 1.085
N4: C3 1.488, O5 1.222, O6 1.219
O5: N4 1.222
O6: N4 1.219
N7: C2 1.396, C8 1.279
C8: N7 1.279, C9 1.461, H14 1.092
C9: C8 1.461, C10 1.523, C11 1.513, H15 1.078
C10: C9 1.523, C11 1.482, H16 1.081, H17 1.078
C11: C9 1.513, C10 1.482, H18 1.080, H19 1.079

N7=C8 E: C2 and C9 on opposite sides